**Conformers (calculated, gas phase, atoms numbered as in the SMILES, hydrogens last, ±0.4 kJ/mol)**

**C=C(C)[C@H](O)/C=C\C(=O)P(C)C**

| conformer | shape | ΔE (kJ/mol) |
| --- | --- | --- |
| 1 | C1-C2-C4-O5 13°; C2-C4-O5-H19 57°; C2-C4-C6-C7 -97°; C6-C7-C8-O9 5°; C7-C8-P10-C11 -64° | 0.0 |
| 2 | C1-C2-C4-O5 -120°; C2-C4-O5-H19 58°; C2-C4-C6-C7 -92°; C6-C7-C8-O9 16°; C7-C8-P10-C11 162° | 0.6 |
| 3 | C1-C2-C4-O5 -121°; C2-C4-O5-H19 60°; C2-C4-C6-C7 -82°; C6-C7-C8-O9 -8°; C7-C8-P10-C11 -62° | 1.2 |
| 4 | C1-C2-C4-O5 -121°; C2-C4-O5-H19 61°; C2-C4-C6-C7 -85°; C6-C7-C8-O9 -2°; C7-C8-P10-C11 -62° | 1.3 |

**C=C(C)[C@H](O)/C=C/C(=O)[S@](C)=O**

| conformer | shape | ΔE (kJ/mol) |
| --- | --- | --- |
| 1 | C1-C2-C4-O5 -116°; C2-C4-O5-H19 55°; C2-C4-C6-C7 121°; C6-C7-C8-O9 -174°; C7-C8-S10-C11 126° | 0.0 |
| 2 | C1-C2-C4-O5 -114°; C2-C4-O5-H19 55°; C2-C4-C6-C7 124°; C6-C7-C8-O9 -168°; C7-C8-S10-C11 127° | 0.0 |
| 3 | C1-C2-C4-O5 -132°; C2-C4-O5-H19 180°; C2-C4-C6-C7 114°; C6-C7-C8-O9 3°; C7-C8-S10-C11 123° | 2.1 |
| 4 | C1-C2-C4-O5 110°; C2-C4-O5-H19 -54°; C2-C4-C6-C7 123°; C6-C7-C8-O9 -3°; C7-C8-S10-C11 116° | 2.3 |

**C=C(C)[C@H](O)/C=C\C(=O)[S@@](C)=O**

| conformer | shape | ΔE (kJ/mol) |
| --- | --- | --- |
| 1 | C1-C2-C4-O5 -135°; C2-C4-O5-H19 174°; C2-C4-C6-C7 105°; C6-C7-C8-O9 -108°; C7-C8-S10-C11 -149°; hydrogen bond O5-H···O12 1.76 Å | 0.0 |
| 2 | C1-C2-C4-O5 114°; C2-C4-O5-H19 166°; C2-C4-C6-C7 109°; C6-C7-C8-O9 -109°; C7-C8-S10-C11 -149°; hydrogen bond O5-H···O12 1.75 Å | 4.7 |
| 3 | C1-C2-C4-O5 5°; C2-C4-O5-H19 169°; C2-C4-C6-C7 110°; C6-C7-C8-O9 -110°; C7-C8-S10-C11 -149°; hydrogen bond O5-H···O12 1.75 Å | 5.6 |
| 4 | C1-C2-C4-O5 7°; C2-C4-O5-H19 169°; C2-C4-C6-C7 -124°; C6-C7-C8-O9 138°; C7-C8-S10-C11 -124°; hydrogen bond O5-H···O12 1.92 Å | 7.3 |
| 5 | C1-C2-C4-O5 -121°; C2-C4-O5-H19 61°; C2-C4-C6-C7 -87°; C6-C7-C8-O9 3°; C7-C8-S10-C11 -120° | 12.7 |

**C=C(C)[C@H](O)/C=C/C(=O)c1ccc(C#N)cc1**

| conformer | shape | ΔE (kJ/mol) |
| --- | --- | --- |
| 1 | C1-C2-C4-O5 -117°; C2-C4-O5-H24 55°; C2-C4-C6-C7 120°; C6-C7-C8-O9 9°; C7-C8-C10-C11 -164° | 0.0 |
| 2 | C1-C2-C4-O5 14°; C2-C4-O5-H24 54°; C2-C4-C6-C7 122°; C6-C7-C8-O9 -11°; C7-C8-C10-C11 -18° | 3.7 |
| 3 | C1-C2-C4-O5 110°; C2-C4-O5-H24 -50°; C2-C4-C6-C7 126°; C6-C7-C8-O9 14°; C7-C8-C10-C11 -162° | 4.5 |
| 4 | C1-C2-C4-O5 18°; C2-C4-O5-H24 53°; C2-C4-C6-C7 -103°; C6-C7-C8-O9 154°; C7-C8-C10-C11 149° | 8.1 |
| 5 | C1-C2-C4-O5 10°; C2-C4-O5-H24 -175°; C2-C4-C6-C7 -114°; C6-C7-C8-O9 -10°; C7-C8-C10-C11 164° | 8.7 |